Electron affinities of radicals (calculated, gas phase, 298.15 K, ±0.6 kcal/mol)

radical	anion	electron affinity (kcal/mol)
COc1ccc(C=CN(C)C[N]C(C)=O)cc1	COc1ccc(C=CN(C)C[N-]C(C)=O)cc1	69.2
[CH2]C(=O)NCN(C)C=Cc1ccc(OC)cc1	[CH2-]C(=O)NCN(C)C=Cc1ccc(OC)cc1	44.0
[CH2]C(=O)c1cccc(C(=O)CBr)c1	[CH2-]C(=O)c1cccc(C(=O)CBr)c1	56.8
CC(=O)c1cccc(C(=O)[CH]Br)c1	CC(=O)c1cccc(C(=O)[CH-]Br)c1	60.3
[CH2]C(=O)CCC=S	[CH2-]C(=O)CCC=S	51.2
CCC(=O)C=C([O])C(N)=O	CCC(=O)C=C([O-])C(N)=O	75.3
CCC(=O)C=C(O)C([NH])=O	CCC(=O)C=C(O)C([NH-])=O	86.2
[O]C(=O)C(CCC1CC1)CC(F)(F)F	O=C([O-])C(CCC1CC1)CC(F)(F)F	88.0
O=C(O)[C](CCC1CC1)CC(F)(F)F	O=C(O)[C-](CCC1CC1)CC(F)(F)F	47.9